## Computed geometry (isolated molecules, Å, at the energy minimum)

18
C4H6N2O5S
N -0.169 0.269 2.000
O -1.298 0.553 1.633
H 0.539 2.813 0.723
C -1.561 -0.890 -1.188
O 0.139 -0.292 3.030
H -1.399 -0.267 -2.062
C 0.993 -0.061 -0.285
H 1.864 0.595 1.703
H -2.136 -1.777 -1.448
H -2.035 -0.345 -0.378
O 0.635 -2.128 -1.767
H 1.999 -0.359 -0.575
C 0.596 1.320 -0.863
O -0.169 -2.218 0.585
S -0.006 -1.512 -0.648
N 0.737 1.886 0.385
C 0.974 0.663 1.087
O 0.298 1.751 -1.933

Structure: CS(=O)(=O)[C@H]1C(=O)N[C@H]1[N+](=O)[O-]

38
C14H15BBrNO4S2
C 0.591 1.430 -2.654
H 0.442 1.644 -5.567
C -0.202 0.300 -2.880
Br 1.552 0.002 5.988
H 1.688 0.448 -5.114
H 3.252 -1.406 0.838
H 2.083 -0.898 -0.414
B -1.593 -1.718 -1.905
N 0.864 1.908 -1.440
H -2.936 3.040 2.444
H 0.576 1.685 0.589
C 0.641 -1.266 2.155
C -0.742 -0.388 -1.778
H 1.024 1.978 -3.476
H -0.661 -2.715 -0.502
S 1.156 -2.572 1.075
O -1.348 -2.829 -1.172
C -0.783 0.639 2.640
H 1.975 -1.863 3.734
C -0.353 -0.374 1.768
H 2.881 -2.482 -0.525
H -2.631 2.097 3.921
H 0.609 0.143 -6.487
O -1.740 1.457 2.159
O -2.595 -1.735 -2.823
C 0.678 0.585 -5.495
S -0.526 -0.308 -4.502
C -0.207 0.749 3.901
C 0.349 1.278 -0.387
C 1.216 -1.161 3.426
C -0.442 0.143 -0.527
H -1.366 3.172 3.268
O -0.983 -0.514 0.558
H -0.514 1.516 4.593
H -3.030 -2.590 -2.847
C -2.186 2.500 3.011
C 0.784 -0.157 4.271
C 2.474 -1.737 0.155

Structure: COc1cc(Br)cc(SC)c1Oc1cncc(SC)c1B(O)O

29
C11H6F3N3O6
C -0.885 1.701 -1.162
N 1.927 -2.469 2.737
C 0.818 0.445 -0.250
O 2.104 -1.780 1.531
C -1.467 0.581 -1.734
C -0.881 -0.666 -1.530
C 2.086 0.425 0.568
C -1.490 3.079 -1.275
C 1.703 -1.536 3.622
H 1.533 -2.773 5.019
F -2.443 -2.388 -1.247
O -2.518 1.070 -3.702
C -1.486 -1.949 -2.061
C 1.717 -0.228 3.068
H 0.038 3.601 -0.343
H 1.562 0.709 3.570
O 1.488 -1.816 4.911
O -0.744 4.035 -0.724
N 0.238 1.626 -0.441
O -2.548 3.282 -1.797
C 1.972 -0.460 1.760
H 2.915 0.077 -0.050
H 2.302 1.440 0.890
F -2.013 -1.784 -3.269
O -3.724 0.385 -2.019
N -2.679 0.702 -2.556
F -0.559 -2.902 -2.147
C 0.277 -0.730 -0.776
H 0.758 -1.679 -0.593

Structure: O=C(O)c1nc(Cc2cc(O)no2)cc(C(F)(F)F)c1[N+](=O)[O-]